# Computed tautomeric equilibria (gas phase, 298.15 K, ±0.02 eV)

{"tautomer_a": "OCc1cc(F)n[nH]1", "tautomer_b": "OCc1cc(F)[nH]n1", "delta_h_a_to_b_ev": 0.133, "delta_g_a_to_b_ev": 0.125}
{"tautomer_a": "CC(=O)Oc1cccc(NC(=O)CN(C)C)c1", "tautomer_b": "C=C(O)Oc1cccc(NC(O)=CN(C)C)c1", "delta_h_a_to_b_ev": 2.097, "delta_g_a_to_b_ev": 2.103}
{"tautomer_a": "CC(=O)Oc1cccc(NC(=O)CN(C)C)c1", "tautomer_b": "C=C(O)Oc1cccc(NC(=O)CN(C)C)c1", "delta_h_a_to_b_ev": 1.056, "delta_g_a_to_b_ev": 1.076}
{"tautomer_a": "CC(=O)Oc1cccc(NC(=O)CN(C)C)c1", "tautomer_b": "C=C(O)Oc1cccc(N=C(O)CN(C)C)c1", "delta_h_a_to_b_ev": 1.660, "delta_g_a_to_b_ev": 1.685}
{"tautomer_a": "CC(=O)Oc1cccc(NC(=O)CN(C)C)c1", "tautomer_b": "CC(=O)Oc1cccc(NC(O)=CN(C)C)c1", "delta_h_a_to_b_ev": 0.998, "delta_g_a_to_b_ev": 0.979}
{"tautomer_a": "C=C(C)C(O)=CC(=O)Cc1cccs1", "tautomer_b": "C=C(C)C(=O)CC(=O)Cc1cccs1", "delta_h_a_to_b_ev": 0.105, "delta_g_a_to_b_ev": 0.081}
{"tautomer_a": "C=C(C)C(O)=CC(=O)Cc1cccs1", "tautomer_b": "C=C(C)C(O)=CC(O)=Cc1cccs1", "delta_h_a_to_b_ev": 0.505, "delta_g_a_to_b_ev": 0.501}
{"tautomer_a": "C=C(C)C(O)=CC(=O)Cc1cccs1", "tautomer_b": "C=C(C)C(=O)CC(O)=Cc1cccs1", "delta_h_a_to_b_ev": 0.372, "delta_g_a_to_b_ev": 0.356}
{"tautomer_a": "C=C(C)C(O)=CC(=O)Cc1cccs1", "tautomer_b": "C=C(C)C(=O)C=C(O)Cc1cccs1", "delta_h_a_to_b_ev": 0.019, "delta_g_a_to_b_ev": 0.005}
{"tautomer_a": "NC(=O)c1cncc(C(F)(F)F)c1", "tautomer_b": "N=C(O)c1cncc(C(F)(F)F)c1", "delta_h_a_to_b_ev": 0.502, "delta_g_a_to_b_ev": 0.516}
{"tautomer_a": "C=CC1CCC(=O)C(CO)C1", "tautomer_b": "C=CC1CCC(O)=C(CO)C1", "delta_h_a_to_b_ev": 0.403, "delta_g_a_to_b_ev": 0.394}
{"tautomer_a": "C=CC1CCC(=O)C(CO)C1", "tautomer_b": "C=CC1CC=C(O)C(CO)C1", "delta_h_a_to_b_ev": 0.479, "delta_g_a_to_b_ev": 0.476}
{"tautomer_a": "COC(=O)c1ccc(C(C)=O)s1", "tautomer_b": "C=C(O)c1ccc(C(=O)OC)s1", "delta_h_a_to_b_ev": 0.538, "delta_g_a_to_b_ev": 0.558}
{"tautomer_a": "C=CC(N)C(=O)OCC=O", "tautomer_b": "C=CC(N)=C(O)OC=CO", "delta_h_a_to_b_ev": 0.932, "delta_g_a_to_b_ev": 0.939}
{"tautomer_a": "C=CC(N)C(=O)OCC=O", "tautomer_b": "C=CC(=N)C(O)OCC=O", "delta_h_a_to_b_ev": 0.686, "delta_g_a_to_b_ev": 0.697}
{"tautomer_a": "C=CC(N)C(=O)OCC=O", "tautomer_b": "C=CC(=N)C(O)OC=CO", "delta_h_a_to_b_ev": 0.884, "delta_g_a_to_b_ev": 0.904}
{"tautomer_a": "C=CC(N)C(=O)OCC=O", "tautomer_b": "C=CC(N)C(=O)OC=CO", "delta_h_a_to_b_ev": 0.424, "delta_g_a_to_b_ev": 0.400}
{"tautomer_a": "c1sc2c(c1Cn1cnnn1)SCCCN2", "tautomer_b": "C1=C(Cn2cnnn2)C2SCCCN=C2S1", "delta_h_a_to_b_ev": 0.474, "delta_g_a_to_b_ev": 0.473}
{"tautomer_a": "COC(=O)c1ccnnc1Nc1cnsc1", "tautomer_b": "COC(=O)C1C=CN=NC1=Nc1cnsc1", "delta_h_a_to_b_ev": 1.707, "delta_g_a_to_b_ev": 1.675}
{"tautomer_a": "COC(=O)c1ccnnc1Nc1cnsc1", "tautomer_b": "COC(=O)c1ccn[nH]c1=Nc1cnsc1", "delta_h_a_to_b_ev": 0.561, "delta_g_a_to_b_ev": 0.523}
{"tautomer_a": "CCOc1n[nH]nc1S(N)(=O)=O", "tautomer_b": "CCOc1nn[nH]c1S(N)(=O)=O", "delta_h_a_to_b_ev": 0.083, "delta_g_a_to_b_ev": 0.083}
{"tautomer_a": "CCOc1n[nH]nc1S(N)(=O)=O", "tautomer_b": "CCOc1[nH]nnc1S(N)(=O)=O", "delta_h_a_to_b_ev": 0.101, "delta_g_a_to_b_ev": 0.107}
{"tautomer_a": "CC(=O)OCNC(=O)NCN", "tautomer_b": "C=C(O)OCNC(=O)NCN", "delta_h_a_to_b_ev": 1.021, "delta_g_a_to_b_ev": 1.094}
{"tautomer_a": "CC(=O)OCNC(=O)NCN", "tautomer_b": "CC(=O)OCNC(O)=NCN", "delta_h_a_to_b_ev": 0.590, "delta_g_a_to_b_ev": 0.619}
{"tautomer_a": "CC(=O)OCNC(=O)NCN", "tautomer_b": "CC(=O)OCN=C(O)NCN", "delta_h_a_to_b_ev": 0.522, "delta_g_a_to_b_ev": 0.585}
{"tautomer_a": "CC(=O)OCNC(=O)NCN", "tautomer_b": "C=C(O)OCN=C(O)NCN", "delta_h_a_to_b_ev": 1.790, "delta_g_a_to_b_ev": 1.857}
{"tautomer_a": "N#CCNc1cccc(S)c1", "tautomer_b": "N#CCN=C1C=CC=C(S)C1", "delta_h_a_to_b_ev": 0.950, "delta_g_a_to_b_ev": 0.949}
{"tautomer_a": "N#CCNc1cccc(S)c1", "tautomer_b": "N#CCN=C1C=C(S)C=CC1", "delta_h_a_to_b_ev": 0.953, "delta_g_a_to_b_ev": 0.964}
{"tautomer_a": "N#CCNc1cccc(S)c1", "tautomer_b": "N#CCN=C1C=CCC(=S)C1", "delta_h_a_to_b_ev": 1.120, "delta_g_a_to_b_ev": 1.136}
{"tautomer_a": "N#CCNc1cccc(S)c1", "tautomer_b": "N#CCN=C1CC=CC(=S)C1", "delta_h_a_to_b_ev": 1.080, "delta_g_a_to_b_ev": 1.091}